## Calculated deprotonation enthalpies of OCC1CCCCO1 (isolated molecules, 298.15 K, ±0.5 kcal/mol)

| ion formed | atom | deprotonation enthalpy (kcal/mol) |
| --- | --- | --- |
| [O-]CC1CCCCO1 | O | 376.1 |